Reaction enthalpies from bond strengths, calculated (gas phase, 298.15 K, bond dissociation enthalpies in kJ/mol, ±2 kJ/mol)

CC(=O)Oc1cnccc1C=O + S -> CS + O=COc1cnccc1C=O; broken C-C in CC(=O)Oc1cnccc1C=O 400, S-H in S 380; formed C-S in CS 311, C-H in O=COc1cnccc1C=O 412; ΔH 780 - 723 = 57 kJ/mol